Bonds broken and formed (computed, gas phase, 298.15 K, bond dissociation enthalpies in kJ/mol, ±2 kJ/mol):

C=C(C)NC(C(=O)O)C(C)(C)C + ClCl -> C=C(CCl)NC(C(=O)O)C(C)(C)C + Cl: ΔH -113 kJ/mol
  broken: C-H in C=C(C)NC(C(=O)O)C(C)(C)C 383, Cl-Cl in ClCl 242
  formed: C-Cl in C=C(CCl)NC(C(=O)O)C(C)(C)C 307, H-Cl in Cl 431

O=C(NCCl)Nc1ccc(F)cc1 + N -> NC(=O)NCCl + Nc1ccc(F)cc1: ΔH 3 kJ/mol
  broken: C-N in O=C(NCCl)Nc1ccc(F)cc1 343, N-H in N 449
  formed: C-N in NC(=O)NCCl 413, N-H in Nc1ccc(F)cc1 376